Conformers, computed (isolated molecules, atoms numbered as in the SMILES, hydrogens last, ±0.004 eV)

O=C(O)C[C@H](CCCn1ccnn1)n1nnc(C(F)(F)F)n1:

conformer	shape	ΔE (eV)
1	O1-C2-O3-H23 0°; O1-C2-C4-C5 7°; C2-C4-C5-C6 -176°; C4-C5-C6-C7 -179°; C5-C6-C7-C8 -176°	0.000
2	O1-C2-O3-H23 2°; O1-C2-C4-C5 -85°; C2-C4-C5-C6 63°; C4-C5-C6-C7 177°; C5-C6-C7-C8 -56°	0.018
3	O1-C2-O3-H23 -1°; O1-C2-C4-C5 -9°; C2-C4-C5-C6 -72°; C4-C5-C6-C7 176°; C5-C6-C7-C8 179°	0.033
4	O1-C2-O3-H23 6°; O1-C2-C4-C5 -66°; C2-C4-C5-C6 -56°; C4-C5-C6-C7 -64°; C5-C6-C7-C8 162°	0.033
5	O1-C2-O3-H23 -1°; O1-C2-C4-C5 128°; C2-C4-C5-C6 -60°; C4-C5-C6-C7 178°; C5-C6-C7-C8 -179°	0.051

O=C(O)C[C@](CO)(NO)Oc1nnnn1C(F)(F)F:

conformer	shape	ΔE (eV)
1	O1-C2-O3-H20 1°; O1-C2-C4-C5 -52°; C2-C4-C5-C6 -71°; C4-C5-C6-O7 54°; C5-C6-O7-H25 66°; hydrogen bond N8-H···N12 2.26 Å	0.000
2	O1-C2-O3-H20 0°; O1-C2-C4-C5 89°; C2-C4-C5-C6 -174°; C4-C5-C6-O7 -161°; C5-C6-O7-H25 -60°; hydrogen bond O7-H···N12 1.93 Å	0.043
3	O1-C2-O3-H20 2°; O1-C2-C4-C5 -88°; C2-C4-C5-C6 167°; C4-C5-C6-O7 30°; C5-C6-O7-H25 65°; hydrogen bond O7-H···N12 1.96 Å; hydrogen bond O9-H···O1 2.15 Å	0.084
4	O1-C2-O3-H20 0°; O1-C2-C4-C5 7°; C2-C4-C5-C6 -61°; C4-C5-C6-O7 -157°; C5-C6-O7-H25 -82°; hydrogen bond O7-H···N12 1.91 Å; hydrogen bond O9-H···O7 2.04 Å	0.089
5	O1-C2-O3-H20 3°; O1-C2-C4-C5 -112°; C2-C4-C5-C6 47°; C4-C5-C6-O7 -67°; C5-C6-O7-H25 -44°; hydrogen bond N8-H···N12 2.23 Å	0.129

O=C(O)C[C@H](c1nnns1)[C@H]1OCC[C@H](Cl)[C@H]1NC1CCCCC1:

conformer	shape	ΔE (eV)
1	O1-C2-O3-H25 1°; O1-C2-C4-C5 -8°; C2-C4-C5-C6 -62°; C4-C5-C6-N7 -41°; C4-C5-C11-O12 -175°	0.000
2	O1-C2-O3-H25 -1°; O1-C2-C4-C5 2°; C2-C4-C5-C6 69°; C4-C5-C6-N7 77°; C4-C5-C11-O12 -166°	0.017
3	O1-C2-O3-H25 -1°; O1-C2-C4-C5 -11°; C2-C4-C5-C6 -64°; C4-C5-C6-N7 138°; C4-C5-C11-O12 61°; hydrogen bond N18-H···N7 2.24 Å	0.117
4	O1-C2-O3-H25 1°; O1-C2-C4-C5 3°; C2-C4-C5-C6 -163°; C4-C5-C6-N7 88°; C4-C5-C11-O12 75°	0.140
5	O1-C2-O3-H25 1°; O1-C2-C4-C5 -10°; C2-C4-C5-C6 -63°; C4-C5-C6-N7 -43°; C4-C5-C11-O12 179°	0.145

O=C(O)C[C@H](c1nnns1)[C@H]1OCC[C@@H](Cl)[C@H]1NC1CCCCC1:

conformer	shape	ΔE (eV)
1	O1-C2-O3-H25 -1°; O1-C2-C4-C5 -3°; C2-C4-C5-C6 68°; C4-C5-C6-N7 112°; C4-C5-C11-O12 165°; C5 on C11 axial; Cl16 on C15 axial; N18 on C17 equatorial; N18 on C19 equatorial	0.000
2	O1-C2-O3-H25 -1°; O1-C2-C4-C5 14°; C2-C4-C5-C6 58°; C4-C5-C6-N7 26°; C4-C5-C11-O12 172°; C5 on C11 equatorial; Cl16 on C15 equatorial; N18 on C17 axial; N18 on C19 equatorial	0.003
3	O1-C2-O3-H25 2°; O1-C2-C4-C5 -140°; C2-C4-C5-C6 -156°; C4-C5-C6-N7 3°; C4-C5-C11-O12 -51°; C5 on C11 equatorial; Cl16 on C15 equatorial; N18 on C17 axial; N18 on C19 equatorial	0.022
4	O1-C2-O3-H25 -1°; O1-C2-C4-C5 163°; C2-C4-C5-C6 59°; C4-C5-C6-N7 50°; C4-C5-C11-O12 -71°; C5 on C11 equatorial; Cl16 on C15 equatorial; N18 on C17 axial; N18 on C19 equatorial	0.085
5	O1-C2-O3-H25 0°; O1-C2-C4-C5 -11°; C2-C4-C5-C6 -68°; C4-C5-C6-N7 -51°; C4-C5-C11-O12 58°; C5 on C11 equatorial; Cl16 on C15 equatorial; N18 on C17 axial; N18 on C19 equatorial	0.094